Electron affinities of radicals, calculated (gas phase, 298.15 K, ±0.4 kcal/mol)

| radical | anion | electron affinity (kcal/mol) |
| --- | --- | --- |
| COC[CH]C(=O)Cl | COC[CH-]C(=O)Cl | 63.6 |